## C54 fullerenes with a closed shell (machine-learned potential, ±0.17 eV), calculated

| cage | pairs of pentagons that share an edge | roundness (shortest over longest axis) | energy above the lowest C54 cage with a closed shell (eV) |
| --- | --- | --- | --- |
| C54 no. 573 | 6 | 0.88 | 1.54 |
| C54 no. 535 | 6 | 0.80 | 1.56 |
| C54 no. 574 | 6 | 0.89 | 1.69 |
| C54 no. 426 | 7 | 0.73 | 2.68 |
| C54 no. 418 | 7 | 0.76 | 2.87 |
| C54 no. 394 | 7 | 0.72 | 2.92 |
| C54 no. 436 | 8 | 0.74 | 2.99 |
| C54 no. 351 | 8 | 0.86 | 3.09 |
| C54 no. 261 | 8 | 0.77 | 3.26 |
| C54 no. 432 | 8 | 0.72 | 3.71 |
| C54 no. 430 | 8 | 0.68 | 4.43 |
| C54 no. 323 | 9 | 0.76 | 4.44 |
| C54 no. 158 | 9 | 0.66 | 4.47 |
| C54 no. 505 | 8 | 0.69 | 4.72 |
| C54 no. 232 | 9 | 0.69 | 4.82 |
| C54 no. 254 | 10 | 0.74 | 4.88 |
| C54 no. 454 | 9 | 0.71 | 4.89 |
| C54 no. 138 | 9 | 0.65 | 4.94 |
| C54 no. 167 | 10 | 0.67 | 5.56 |
| C54 no. 146 | 10 | 0.63 | 5.57 |
| C54 no. 87 | 10 | 0.63 | 5.81 |
| C54 no. 79 | 10 | 0.65 | 6.13 |
| C54 no. 44 | 11 | 0.62 | 6.18 |
| C54 no. 23 | 11 | 0.60 | 6.43 |
| C54 no. 277 | 10 | 0.66 | 6.64 |
| C54 no. 22 | 11 | 0.58 | 6.78 |
| C54 no. 457 | 10 | 0.63 | 6.97 |
| C54 no. 21 | 12 | 0.60 | 7.01 |
| C54 no. 29 | 12 | 0.57 | 7.13 |
| C54 no. 144 | 11 | 0.59 | 7.26 |

## Isomers of C56 with a closed shell (machine-learned potential, ±0.17 eV)

C56 no. 162: pairs of pentagons that share an edge 10; roundness (shortest over longest axis) 0.62; energy above the lowest C56 cage with a closed shell 6.76 eV. C56 no. 74: pairs of pentagons that share an edge 11; roundness (shortest over longest axis) 0.60; energy above the lowest C56 cage with a closed shell 6.68 eV. C56 no. 827: pairs of pentagons that share an edge 7; roundness (shortest over longest axis) 0.75; energy above the lowest C56 cage with a closed shell 3.63 eV. C56 no. 519: pairs of pentagons that share an edge 8; roundness (shortest over longest axis) 0.77; energy above the lowest C56 cage with a closed shell 3.88 eV. C56 no. 913: pairs of pentagons that share an edge 4; roundness (shortest over longest axis) 0.85; energy above the lowest C56 cage with a closed shell 0.49 eV. C56 no. 436: pairs of pentagons that share an edge 10; roundness (shortest over longest axis) 0.66; energy above the lowest C56 cage with a closed shell 6.50 eV. C56 no. 208: pairs of pentagons that share an edge 9; roundness (shortest over longest axis) 0.64; energy above the lowest C56 cage with a closed shell 5.41 eV. C56 no. 156: pairs of pentagons that share an edge 9; roundness (shortest over longest axis) 0.68; energy above the lowest C56 cage with a closed shell 4.85 eV. C56 no. 193: pairs of pentagons that share an edge 12; roundness (shortest over longest axis) 0.56; energy above the lowest C56 cage with a closed shell 8.11 eV. C56 no. 35: pairs of pentagons that share an edge 14; roundness (shortest over longest axis) 0.50; energy above the lowest C56 cage with a closed shell 9.97 eV. C56 no. 493: pairs of pentagons that share an edge 7; roundness (shortest over longest axis) 0.74; energy above the lowest C56 cage with a closed shell 3.36 eV. C56 no. 589: pairs of pentagons that share an edge 8; roundness (shortest over longest axis) 0.76; energy above the lowest C56 cage with a closed shell 4.32 eV. C56 no. 17: pairs of pentagons that share an edge 13; roundness (shortest over longest axis) 0.53; energy above the lowest C56 cage with a closed shell 8.74 eV. C56 no. 822: pairs of pentagons that share an edge 6; roundness (shortest over longest axis) 0.73; energy above the lowest C56 cage with a closed shell 2.41 eV. C56 no. 94: pairs of pentagons that share an edge 9; roundness (shortest over longest axis) 0.70; energy above the lowest C56 cage with a closed shell 5.27 eV. C56 no. 153: pairs of pentagons that share an edge 9; roundness (shortest over longest axis) 0.66; energy above the lowest C56 cage with a closed shell 5.65 eV. C56 no. 102: pairs of pentagons that share an edge 10; roundness (shortest over longest axis) 0.66; energy above the lowest C56 cage with a closed shell 6.63 eV. C56 no. 716: pairs of pentagons that share an edge 8; roundness (shortest over longest axis) 0.75; energy above the lowest C56 cage with a closed shell 4.59 eV. C56 no. 628: pairs of pentagons that share an edge 8; roundness (shortest over longest axis) 0.66; energy above the lowest C56 cage with a closed shell 4.58 eV. C56 no. 463: pairs of pentagons that share an edge 8; roundness (shortest over longest axis) 0.73; energy above the lowest C56 cage with a closed shell 4.47 eV. C56 no. 217: pairs of pentagons that share an edge 11; roundness (shortest over longest axis) 0.59; energy above the lowest C56 cage with a closed shell 7.64 eV. C56 no. 734: pairs of pentagons that share an edge 8; roundness (shortest over longest axis) 0.86; energy above the lowest C56 cage with a closed shell 4.07 eV. C56 no. 377: pairs of pentagons that share an edge 8; roundness (shortest over longest axis) 0.75; energy above the lowest C56 cage with a closed shell 3.64 eV. C56 no. 885: pairs of pentagons that share an edge 7; roundness (shortest over longest axis) 0.81; energy above the lowest C56 cage with a closed shell 2.94 eV. C56 no. 733: pairs of pentagons that share an edge 7; roundness (shortest over longest axis) 0.79; energy above the lowest C56 cage with a closed shell 3.12 eV. C56 no. 455: pairs of pentagons that share an edge 8; roundness (shortest over longest axis) 0.71; energy above the lowest C56 cage with a closed shell 4.33 eV. C56 no. 124: pairs of pentagons that share an edge 9; roundness (shortest over longest axis) 0.64; energy above the lowest C56 cage with a closed shell 5.19 eV. C56 no. 440: pairs of pentagons that share an edge 8; roundness (shortest over longest axis) 0.71; energy above the lowest C56 cage with a closed shell 4.29 eV. C56 no. 569: pairs of pentagons that share an edge 8; roundness (shortest over longest axis) 0.69; energy above the lowest C56 cage with a closed shell 4.77 eV. C56 no. 881: pairs of pentagons that share an edge 6; roundness (shortest over longest axis) 0.83; energy above the lowest C56 cage with a closed shell 2.07 eV.